# Vibrations (calculated, gas phase, harmonic)

## O=C1N[C@H](c2ccco2)[C@H]1c1ccncc1, C12H10N2O2

Frequencies (harmonic, cm-1): 19, 31, 45, 78, 109, 136, 196, 242, 288, 326, 382, 388, 390, 488, 545, 558, 608, 674, 681, 708, 737, 748, 757, 799, 820, 829, 884, 897, 898, 908, 941, 965, 986, 996, 1007, 1009, 1030, 1045, 1095, 1104, 1109, 1164, 1181, 1191, 1226, 1239, 1244, 1251, 1262, 1293, 1335, 1364, 1370, 1393, 1428, 1443, 1533, 1550, 1603, 1644, 1648, 1855, 3076, 3087, 3168, 3176, 3185, 3206, 3257, 3269, 3293, 3621
Zero-point energy: 125.8 kcal/mol
Entropy at 298.15 K (vibrations below 60 cm^-1 counted as 60): 478.3 J/(mol K)
Rotational constants (GHz): 0.990, 0.337, 0.270

## O=C1N[C@H](c2ccco2)[C@@H]1c1ccncc1, C12H10N2O2

Frequencies (harmonic, cm-1): 27, 37, 51, 68, 123, 133, 207, 245, 278, 370, 376, 383, 420, 482, 523, 601, 608, 662, 677, 709, 721, 748, 751, 798, 817, 828, 882, 887, 895, 898, 931, 972, 984, 995, 1006, 1010, 1024, 1045, 1096, 1102, 1110, 1144, 1172, 1187, 1215, 1234, 1245, 1262, 1264, 1284, 1332, 1367, 1379, 1389, 1444, 1448, 1534, 1547, 1605, 1643, 1648, 1855, 3073, 3088, 3172, 3175, 3192, 3205, 3260, 3271, 3295, 3620
Zero-point energy: 125.8 kcal/mol
Entropy at 298.15 K (vibrations below 60 cm^-1 counted as 60): 475.5 J/(mol K)
Rotational constants (GHz): 0.638, 0.603, 0.373

## C#CCOC(=O)[C@H](N)c1ccccc1, C11H11NO2

Frequencies (harmonic, cm-1): 20, 29, 40, 74, 108, 180, 197, 238, 251, 273, 303, 318, 373, 408, 416, 508, 579, 612, 625, 644, 686, 706, 710, 742, 789, 832, 859, 892, 920, 936, 952, 990, 1007, 1018, 1027, 1049, 1053, 1099, 1142, 1174, 1190, 1201, 1209, 1262, 1288, 1310, 1346, 1377, 1395, 1428, 1485, 1491, 1530, 1635, 1644, 1651, 1804, 2185, 3076, 3092, 3150, 3174, 3176, 3188, 3197, 3208, 3464, 3504, 3596
Zero-point energy: 124.4 kcal/mol
Entropy at 298.15 K (vibrations below 60 cm^-1 counted as 60): 480.6 J/(mol K)
Rotational constants (GHz): 0.947, 0.539, 0.425

## C[Si](C)(C)/C(=N/O)c1cocn1, C7H12N2O2Si

Frequencies (harmonic, cm-1): 44, 62, 112, 114, 147, 157, 168, 177, 193, 196, 214, 220, 250, 308, 360, 403, 452, 578, 594, 640, 640, 686, 705, 708, 722, 775, 778, 810, 858, 863, 871, 871, 923, 936, 940, 1061, 1100, 1151, 1245, 1264, 1283, 1286, 1294, 1340, 1367, 1454, 1460, 1462, 1467, 1470, 1481, 1562, 1584, 1640, 3029, 3030, 3032, 3108, 3109, 3113, 3127, 3131, 3131, 3286, 3340, 3836
Zero-point energy: 116.8 kcal/mol
Entropy at 298.15 K (vibrations below 60 cm^-1 counted as 60): 491.7 J/(mol K)
Rotational constants (GHz): 1.194, 0.624, 0.471

## C[S@](=O)NC(=S)Nc1ccco1, C6H8N2O2S2

Frequencies (harmonic, cm-1): 14, 42, 68, 78, 99, 152, 221, 237, 280, 334, 352, 396, 408, 471, 498, 519, 612, 632, 656, 695, 751, 766, 780, 832, 887, 898, 938, 949, 968, 976, 1032, 1102, 1145, 1180, 1216, 1239, 1277, 1313, 1329, 1418, 1452, 1463, 1477, 1526, 1550, 1653, 3046, 3158, 3166, 3262, 3272, 3297, 3519, 3610
Zero-point energy: 90.4 kcal/mol
Entropy at 298.15 K (vibrations below 60 cm^-1 counted as 60): 469.2 J/(mol K)
Rotational constants (GHz): 1.142, 0.448, 0.358

## CCCC(C)(C)[C@H]1C[C@H](C)NCO1, C11H23NO

Frequencies (harmonic, cm-1): 43, 64, 82, 102, 126, 171, 206, 217, 239, 253, 263, 275, 292, 326, 334, 352, 371, 395, 451, 470, 504, 556, 601, 687, 750, 788, 809, 822, 870, 874, 915, 945, 948, 956, 990, 992, 1016, 1044, 1054, 1072, 1075, 1081, 1095, 1118, 1143, 1185, 1198, 1222, 1241, 1266, 1279, 1292, 1306, 1320, 1330, 1352, 1359, 1378, 1394, 1400, 1401, 1411, 1415, 1416, 1416, 1422, 1478, 1484, 1492, 1497, 1501, 1504, 1507, 1508, 1512, 1515, 1517, 1518, 1522, 2949, 2997, 3022, 3029, 3032, 3036, 3041, 3044, 3045, 3050, 3057, 3082, 3098, 3105, 3109, 3111, 3114, 3118, 3126, 3128, 3132, 3134, 3520
Zero-point energy: 209.3 kcal/mol
Entropy at 298.15 K (vibrations below 60 cm^-1 counted as 60): 498.9 J/(mol K)
Rotational constants (GHz): 1.366, 0.444, 0.383